# Geometry and vibrations, calculated (gas phase, Å, at the energy minimum)

## CC(=O)CBOC(F)(F)F, C4H6BF3O2

Frequencies (harmonic, cm-1): 23, 48, 81, 102, 119, 133, 178, 351, 388, 436, 442, 512, 590, 618, 629, 680, 705, 774, 886, 914, 935, 1003, 1049, 1137, 1140, 1237, 1247, 1263, 1281, 1318, 1350, 1397, 1430, 1474, 1489, 1776, 2667, 3024, 3044, 3093, 3115, 3166
Zero-point energy: 2.929 eV
Entropy at 298.15 K (vibrations below 60 cm^-1 counted as 60): 431.8 J/(mol K)
Rotational constants (GHz): 2.519, 0.669, 0.647

16
CC(=O)CBOC(F)(F)F C4H6BF3O2
C 1.670 -1.312 0.776
C 1.714 0.074 0.191
O 2.310 0.981 0.728
C 0.959 0.297 -1.096
B -0.567 0.575 -0.915
O -1.117 0.360 0.326
C -2.436 0.571 0.549
F -3.192 -0.207 -0.220
F -2.699 0.292 1.811
F -2.778 1.832 0.314
H 2.163 -1.322 1.743
H 2.167 -2.009 0.101
H 0.636 -1.640 0.881
H 1.400 1.139 -1.632
H 1.038 -0.575 -1.755
H -1.268 0.943 -1.801

## O=[N+]([O-])C/C=C/c1cccc([N+](=O)[O-])c1, C9H8N2O4

Frequencies (harmonic, cm-1): 14, 22, 44, 58, 83, 115, 168, 203, 265, 288, 333, 379, 428, 432, 479, 528, 546, 606, 658, 682, 705, 736, 756, 819, 830, 850, 918, 930, 942, 949, 994, 996, 1008, 1017, 1106, 1122, 1129, 1190, 1213, 1241, 1308, 1321, 1340, 1342, 1370, 1386, 1406, 1468, 1482, 1524, 1594, 1617, 1628, 1668, 1711, 3090, 3152, 3173, 3191, 3198, 3212, 3221, 3239
Zero-point energy: 4.552 eV
Entropy at 298.15 K (vibrations below 60 cm^-1 counted as 60): 489.4 J/(mol K)
Rotational constants (GHz): 1.670, 0.213, 0.195

23
O=[N+]([O-])C/C=C/c1cccc([N+](=O)[O-])c1 C9H8N2O4
O 1.352 2.289 3.928
N 0.241 1.783 3.943
O -0.785 2.326 4.315
C 0.143 0.367 3.448
C 0.550 0.309 2.015
C -0.299 -0.079 1.058
C -0.002 -0.176 -0.376
C 1.169 0.335 -0.949
C 1.403 0.222 -2.311
C 0.475 -0.399 -3.141
C -0.681 -0.894 -2.562
N -1.680 -1.548 -3.419
O -1.443 -1.611 -4.616
O -2.685 -1.988 -2.881
C -0.938 -0.793 -1.205
H 0.819 -0.199 4.085
H -0.884 0.059 3.602
H 1.568 0.600 1.796
H -1.304 -0.368 1.345
H 1.898 0.836 -0.329
H 2.311 0.625 -2.736
H 0.629 -0.499 -4.203
H -1.858 -1.196 -0.809